Computed conformers of COCNCCl (isolated molecules, atoms numbered as in the SMILES, hydrogens last, machine-learned potential, ±0.1 kcal/mol):

conformer: shape | energy above the lowest (kcal/mol)
1: C1-O2-C3-N4 71°; O2-C3-N4-C5 75°; C3-N4-C5-Cl6 67° | 0.00
2: C1-O2-C3-N4 -69°; O2-C3-N4-C5 161°; C3-N4-C5-Cl6 63° | 0.57
3: C1-O2-C3-N4 171°; O2-C3-N4-C5 -70°; C3-N4-C5-Cl6 -65° | 1.57
4: C1-O2-C3-N4 173°; O2-C3-N4-C5 165°; C3-N4-C5-Cl6 63° | 2.30
5: C1-O2-C3-N4 175°; O2-C3-N4-C5 -63°; C3-N4-C5-Cl6 -84° | 3.10